Reaction enthalpies from bond strengths, computed (gas phase, 298.15 K, bond dissociation enthalpies in kJ/mol, ±2 kJ/mol):

CN(C)C(=O)CCC(=O)S(C)(=O)=O + OO -> CS(=O)(=O)C(=O)CO + CN(C)C(=O)CO: ΔH -196 kJ/mol
  broken: C-C in CN(C)C(=O)CCC(=O)S(C)(=O)=O 350, O-O in OO 210
  formed: C-O in CS(=O)(=O)C(=O)CO 363, C-O in CN(C)C(=O)CO 393

COC(=O)C(=O)CCC(=O)CCO + [H][H] -> COC(=O)C=O + CCC(=O)CCO: ΔH -3 kJ/mol
  broken: C-C in COC(=O)C(=O)CCC(=O)CCO 363, H-H in [H][H] 435
  formed: C-H in COC(=O)C=O 375, C-H in CCC(=O)CCO 426